Computed vibrations (gas phase, harmonic)

COCCOC(=O)C[SiH3], C5H12O3Si:

Frequencies (harmonic, cm-1): 34, 54, 92, 116, 151, 152, 181, 203, 284, 346, 420, 440, 528, 544, 555, 633, 708, 819, 830, 858, 903, 934, 939, 962, 966, 1013, 1074, 1117, 1138, 1182, 1188, 1190, 1237, 1280, 1311, 1326, 1401, 1421, 1452, 1478, 1491, 1495, 1505, 1523, 1788, 2254, 2272, 2280, 2998, 3010, 3074, 3083, 3089, 3101, 3142, 3144, 3147
Zero-point energy: 441.7 kJ/mol
Entropy at 298.15 K (vibrations below 60 cm^-1 counted as 60): 437.9 J/(mol K)
Rotational constants (GHz): 1.823, 0.964, 0.839

COCCOC(=O)Cc1ccc(C#N)cc1, C12H13NO3:

Frequencies (harmonic, cm-1): 13, 32, 44, 63, 73, 102, 118, 144, 164, 227, 239, 266, 279, 335, 371, 408, 411, 442, 460, 542, 548, 556, 641, 656, 696, 726, 793, 829, 836, 854, 877, 885, 949, 967, 983, 992, 1042, 1060, 1077, 1129, 1137, 1157, 1179, 1192, 1200, 1217, 1226, 1238, 1273, 1286, 1318, 1325, 1331, 1352, 1406, 1437, 1445, 1482, 1482, 1486, 1500, 1509, 1523, 1546, 1612, 1659, 1796, 2280, 2989, 2998, 3036, 3056, 3081, 3093, 3140, 3149, 3158, 3190, 3198, 3211, 3212
Zero-point energy: 609.7 kJ/mol
Entropy at 298.15 K (vibrations below 60 cm^-1 counted as 60): 528.9 J/(mol K)
Rotational constants (GHz): 0.789, 0.349, 0.266

COCOC(=O)CC(F)F, C5H8F2O3:

Frequencies (harmonic, cm-1): 21, 41, 81, 97, 119, 165, 206, 280, 334, 378, 418, 479, 565, 597, 612, 728, 905, 912, 966, 975, 1082, 1111, 1136, 1150, 1183, 1195, 1235, 1254, 1267, 1348, 1355, 1406, 1439, 1457, 1464, 1483, 1499, 1514, 1521, 1797, 3031, 3076, 3079, 3102, 3132, 3152, 3160, 3175
Zero-point energy: 363.0 kJ/mol
Entropy at 298.15 K (vibrations below 60 cm^-1 counted as 60): 432.0 J/(mol K)
Rotational constants (GHz): 3.558, 0.551, 0.538

COCOC(=O)CC1CC1, C7H12O3:

Frequencies (harmonic, cm-1): 24, 41, 79, 93, 120, 156, 207, 283, 319, 364, 402, 422, 564, 613, 698, 779, 818, 850, 892, 910, 962, 970, 992, 1026, 1052, 1078, 1128, 1136, 1152, 1178, 1186, 1202, 1229, 1238, 1256, 1273, 1349, 1356, 1436, 1451, 1464, 1477, 1482, 1499, 1514, 1520, 1523, 1802, 3029, 3040, 3072, 3091, 3098, 3143, 3148, 3156, 3168, 3187, 3230, 3244
Zero-point energy: 491.5 kJ/mol
Entropy at 298.15 K (vibrations below 60 cm^-1 counted as 60): 435.1 J/(mol K)
Rotational constants (GHz): 3.956, 0.564, 0.553

COCOC(=O)CC=O, C5H8O4:

Frequencies (harmonic, cm-1): 55, 72, 90, 116, 135, 170, 212, 274, 353, 445, 536, 545, 677, 738, 831, 872, 928, 967, 1009, 1046, 1135, 1186, 1192, 1218, 1248, 1289, 1344, 1347, 1420, 1442, 1455, 1481, 1500, 1512, 1524, 1785, 1821, 2946, 3017, 3054, 3061, 3108, 3119, 3160, 3162
Zero-point energy: 350.5 kJ/mol
Entropy at 298.15 K (vibrations below 60 cm^-1 counted as 60): 413.3 J/(mol K)
Rotational constants (GHz): 2.388, 1.267, 0.965